# Computed reaction energies (gas phase, 298.15 K, ±0.03 eV)

reaction	type	ΔH (eV)	ΔG (eV)	log10 K
Cc1csc(N)n1 + O[N+](=O)[O-] ⇌ Cc1nc(N)sc1[N+](=O)[O-] + O	nitration of the aromatic ring with nitric acid	-1.176	-1.123	19.0
Cc1csc(N)n1 + ClCl ⇌ Nc1nc(CCl)cs1 + Cl	chlorination of a saturated carbon	-1.136	-1.120	18.9
C#CCC(C)=C[Si](C)(C)C + ClCl ⇌ C#CC(Cl)C(C)=C[Si](C)(C)C + Cl	chlorination of a saturated carbon	-1.143	-1.103	18.6
C#CCC(C)=C[Si](C)(C)C + Cl ⇌ C#CCC(C)(Cl)C[Si](C)(C)C	addition of hydrogen chloride to the C=C bond	-0.689	-0.156	2.6
C#CCC(C)=C[Si](C)(C)C + [H][H] ⇌ C#CCC(C)C[Si](C)(C)C	hydrogenation of the C=C bond	-1.193	-0.782	13.2
C#CCC(C)=C[Si](C)(C)C + C=CC=C ⇌ C#CCC1(C)CC=CCC1[Si](C)(C)C	Diels-Alder reaction with 1,3-butadiene	-1.536	-0.799	13.5
C#CCC(C)=C[Si](C)(C)C + C ⇌ C#C + CCC(C)=C[Si](C)(C)C	exchange of groups with methane	0.305	0.308	-5.2
C#CCC(C)=C[Si](C)(C)C + Br ⇌ C#CCC(C)C(Br)[Si](C)(C)C	addition of hydrogen bromide to the C=C bond	-0.714	-0.209	3.5
C#CCC(C)=C[Si](C)(C)C + Br ⇌ C#CCC(C)(Br)C[Si](C)(C)C	addition of hydrogen bromide to the C=C bond	-0.746	-0.220	3.7
C#CCC(C)=C[Si](C)(C)C + O ⇌ C#CCC(C)C(O)[Si](C)(C)C	addition of water to the C=C bond	-0.150	0.384	-6.5
OCN1CCN(F)CC1 ⇌ O=CN1CCN(F)CC1 + [H][H]	loss of hydrogen from the alcohol	0.098	-0.282	4.8
OCN1CCN(F)CC1 + ClCl ⇌ OCN1CCN(F)C(Cl)C1 + Cl	chlorination of a saturated carbon	-1.301	-1.272	21.5
OCN1CCN(F)CC1 + ClCl ⇌ OC(Cl)N1CCN(F)CC1 + Cl	chlorination of a saturated carbon	-1.535	-1.513	25.6
CSCC(=O)c1cccc(C2CC2)c1 + CN ⇌ CN=C(CSC)c1cccc(C2CC2)c1 + O	imine formation with methylamine	0.055	0.117	-2.0
CSCC(=O)c1cccc(C2CC2)c1 + C ⇌ CSCC=O + Cc1cccc(C2CC2)c1	exchange of groups with methane	0.449	0.298	-5.0
CSCC(=O)c1cccc(C2CC2)c1 + C ⇌ CC(=O)c1cccc(C2CC2)c1 + CSC	exchange of groups with methane	0.120	0.022	-0.4
CSCC(=O)c1cccc(C2CC2)c1 + OO ⇌ CS(=O)CC(=O)c1cccc(C2CC2)c1 + O	oxidation of the sulfur atom with hydrogen peroxide	-2.236	-2.148	36.3
CSCC(=O)c1cccc(C2CC2)c1 + O ⇌ CSCC(O)(O)c1cccc(C2CC2)c1	hydration of the carbonyl group	-0.195	0.318	-5.4
CSCC(=O)c1cccc(C2CC2)c1 + ClCl ⇌ CSCC(=O)c1ccc(Cl)c(C2CC2)c1 + Cl	chlorination of the aromatic ring	-1.261	-1.236	20.9
CSCC(=O)c1cccc(C2CC2)c1 + NO ⇌ CSCC(=NO)c1cccc(C2CC2)c1 + O	oxime formation	-0.417	-0.332	5.6
CSCC(=O)c1cccc(C2CC2)c1 + C#N ⇌ CSCC(O)(C#N)c1cccc(C2CC2)c1	addition of hydrogen cyanide to the carbonyl group	-0.413	0.091	-1.5